Calculated bond strengths of CS(=O)CC(=O)OP(=O)(O)O (gas phase, 298.15 K, ±0.5 kcal/mol)

bond	radicals formed	bond dissociation enthalpy (kcal/mol)
O-P	CS(=O)CC(=O)O[P](=O)O + hydroxyl radical, [OH]	125.5
O-H	CS(=O)CC(=O)OP([O])(=O)O + hydrogen atom, [H]	119.4
O-P	CS(=O)CC([O])=O + O=[P](O)O	115.8
C-O	CS(=O)C[C]=O + [O]P(=O)(O)O	105.1
C-H	[CH2]S(=O)CC(=O)OP(=O)(O)O + hydrogen atom, [H]	102.8
C-H	CS(=O)[CH]C(=O)OP(=O)(O)O + hydrogen atom, [H]	99.4
C-C	[CH2]S(C)=O + O=[C]OP(=O)(O)O	97.5
C-S	methyl radical, [CH3] + O=[S]CC(=O)OP(=O)(O)O	59.5
C-S	C[S]=O + [CH2]C(=O)OP(=O)(O)O	51.6